Geometry (calculated, gas phase, Å, at the energy minimum)

FC(F)(F)[C@@H]1CNc2ccccc2C1, C10H10F3N

Rotational constants (GHz): 1.764, 0.386, 0.339

24
C10H10F3N
C 0.7694 0.9133 0.5539
H -2.5659 -1.7169 -1.4004
H -0.3049 -2.3383 -1.1888
C 2.9596 -0.1686 1.0951
H 1.0875 -0.8994 1.6829
H 0.7263 1.5003 1.4706
C -2.8605 1.5134 -0.4160
H 1.8699 -2.2492 -0.2575
H 1.3359 1.4991 -0.1740
C -3.2125 0.2786 -0.9549
H -3.5778 2.3197 -0.3757
C 1.3177 -1.3221 -0.3966
H -4.2092 0.1159 -1.3398
N -0.0931 -1.6375 -0.4985
F 3.5962 -1.3126 1.3804
C -0.6265 0.6727 0.0334
C -0.9915 -0.5673 -0.5045
F 3.6026 0.3867 0.0577
H -1.2904 2.6471 0.5000
C 1.5002 -0.4020 0.8037
C -2.2884 -0.7518 -0.9952
H 1.7026 -0.8204 -1.2926
F 3.1282 0.6464 2.1432
C -1.5753 1.6931 0.0737

CO[C@@](C)(O)B(O)O, C3H9BO4

Rotational constants (GHz): 2.321, 1.756, 1.630

17
C3H9BO4
B -0.7367 -1.0193 0.2152
H 0.2470 -1.6516 1.7225
H -0.0509 1.6488 1.7382
O 0.0571 1.3210 -0.3110
C 0.4482 -0.0321 -0.2295
H -0.8200 2.8461 0.6753
H 0.2123 -0.2710 -2.3479
H 2.2235 0.3153 0.4962
H -2.4991 -1.6938 -0.2033
C -0.6394 1.7870 0.8305
H -1.6014 1.2780 0.9395
H 1.3719 -1.3966 -1.6142
H 1.8067 0.3096 -1.8477
O 1.4555 -0.1945 0.7694
C 0.9943 -0.3759 -1.6003
O -0.6072 -1.8099 1.3084
O -1.8616 -1.0611 -0.5415

C=C[C@@H](OC(=O)CCc1ccccc1)[N+](=O)[O-], C12H13NO4

Rotational constants (GHz): 0.715, 0.395, 0.321

30
C12H13NO4
C 1.1160 -0.6179 -1.9746
H -1.5646 -0.7196 -1.5183
C -1.6924 -2.0841 0.1340
H -1.3761 0.4770 3.2878
O 1.4749 2.7789 -1.3235
H 2.1538 -2.2662 -0.0776
C -0.9360 1.9485 1.8687
H -2.7707 -2.0302 0.1887
C -1.0135 -1.3515 -0.8349
C -0.8432 0.7254 2.3820
H -1.5443 2.7178 2.3227
C 2.0845 0.4436 -1.4233
H 2.7588 0.7846 -2.2044
N -1.3082 2.7172 -0.4197
H 0.3214 3.2965 0.7224
H 0.4018 -0.1396 -2.6452
C 1.0737 -2.2048 -0.0182
C -0.9879 -2.8754 1.0336
H 2.6772 0.0172 -0.6128
O -1.9299 3.7364 -0.1804
H 1.7080 -1.3063 -2.5801
C 1.3771 1.6595 -0.9062
O -1.4801 1.9683 -1.3597
O 0.5562 1.3345 0.1369
H 0.9573 -3.5518 1.6457
H -0.2441 -0.0438 1.9165
C 0.3756 -1.4024 -0.9218
H -1.5135 -3.4438 1.7877
C -0.2322 2.3663 0.6188
C 0.4005 -2.9340 0.9550

CN(C)N1CCO[C@@H](S)C1, C6H14N2OS

Rotational constants (GHz): 1.792, 0.839, 0.691

24
C6H14N2OS
H 0.7792 -2.7477 -1.7290
C 0.9342 0.4620 0.4459
H 1.3796 -0.1929 1.1927
H 1.6512 0.6172 -0.3723
H 1.0058 -1.0425 -2.1077
H 0.4939 -2.2552 1.3501
N -0.3223 -0.1031 -0.0296
C 0.6459 1.8273 1.0586
H -1.8160 0.3219 -1.3997
O 0.0570 2.6763 0.1031
N -0.2537 -1.4553 -0.4844
H -0.3775 -3.3729 0.2900
H -1.0372 0.6401 2.2103
C -1.1306 2.1277 -0.4513
C -0.3521 -2.3473 0.6548
S -0.2978 1.6818 2.6139
C -0.8804 0.7602 -1.0574
H 1.5770 2.3121 1.3430
H -0.2029 0.8625 -1.9183
C 0.9184 -1.7601 -1.2942
H -1.4578 2.8330 -1.2113
H -1.8972 2.0570 0.3248
H -1.2730 -2.1364 1.1914
H 1.8560 -1.7657 -0.7233

O=C(F)CC(=O)c1ccccc1, C9H7FO2

Rotational constants (GHz): 2.732, 0.455, 0.417

19
C9H7FO2
C 1.4707 1.2705 1.0719
C -1.9745 -2.2081 -0.6432
C -0.2443 -0.0498 -0.3317
H -0.8731 0.5550 -2.2809
H 0.1895 -0.9014 1.6018
H 0.7962 1.3896 1.9177
C 2.3536 2.4776 0.9860
H 2.0786 0.3798 1.2269
C -1.8476 -1.2651 -1.6609
C 0.6626 1.1241 -0.2128
H -1.3391 -2.8033 1.3187
C -1.2394 -2.0734 0.5285
F 3.4428 2.2216 0.2380
O 0.7593 1.9519 -1.0914
O 2.1930 3.5342 1.4880
C -0.9867 -0.1898 -1.5069
C -0.3746 -0.9963 0.6849
H -2.4205 -1.3715 -2.5707
H -2.6466 -3.0457 -0.7639

C=C(CO/C=C/CC)c1ccc(OC)cc1, C14H18O2

Rotational constants (GHz): 0.841, 0.222, 0.183

34
C14H18O2
H -0.8703 0.4526 0.2426
H 0.4760 -4.0637 0.3740
H 1.3688 -2.2264 1.3233
C -0.9687 -1.2613 -1.0483
C -2.1121 0.8523 -1.4392
H 3.1259 0.7707 0.2790
C -0.1752 -3.4650 -0.2469
C -1.2785 0.0422 -0.6700
O 1.6547 -0.5842 0.1058
C -1.4940 -1.7242 -2.2634
C 2.9363 1.9363 3.8842
H -4.4810 2.7485 -3.8129
H 3.6654 2.5274 4.4372
C -2.6432 0.3594 -2.6255
H -2.7187 -1.2937 -3.9768
H 4.3049 0.3206 3.5188
H -2.3274 1.8546 -1.1034
H 0.2090 -0.9080 1.5345
H 2.2966 2.6165 3.3233
C 2.6366 0.0822 2.2159
H -1.2324 -2.7121 -2.6155
C -3.8110 2.3681 -3.0496
C 3.6203 0.9481 2.9432
H -4.3222 2.3627 -2.0854
C 2.5083 0.1231 0.8870
C -0.1239 -2.1277 -0.2016
H 2.0142 -0.5697 2.8153
C 0.7860 -1.4706 0.7917
C -2.3201 -0.9352 -3.0386
H -0.8708 -3.9896 -0.8853
H 4.2297 1.4900 2.2176
H -2.9283 3.0070 -2.9875
H 2.3112 1.4121 4.6074
O -3.4662 1.0570 -3.4511